# Vibrations of FC(F)(F)O[C@H]1CS[C@H]2CCO[C@H]2C1, C8H11F3O2S, calculated (gas phase, harmonic)

Harmonic vibrations (cm^-1): 31, 62, 63, 95, 138, 171, 236, 262, 268, 306, 360, 388, 429, 460, 467, 518, 598, 630, 649, 683, 718, 784, 807, 836, 878, 884, 903, 941, 951, 987, 1023, 1030, 1058, 1095, 1106, 1145, 1154, 1162, 1184, 1222, 1237, 1251, 1259, 1284, 1290, 1299, 1306, 1323, 1335, 1348, 1385, 1390, 1399, 1422, 1476, 1496, 1511, 1539, 3043, 3046, 3057, 3071, 3077, 3080, 3086, 3103, 3113, 3130, 3134
Zero-point energy: 509.4 kJ/mol
Entropy at 298.15 K (vibrations below 60 cm^-1 counted as 60): 469.6 J/(mol K)
Rotational constants (GHz): 1.241, 0.337, 0.296